# Calculated conformers of O[C@@H](OCCn1ncnn1)[C@@H]1CCCCOC1 (isolated molecules, atoms numbered as in the SMILES, hydrogens last, machine-learned potential, ±0.4 kJ/mol)

conformer	shape	ΔE (kJ/mol)
1	H18-O1-C2-O3 -81°; O1-C2-O3-C4 -51°; C2-O3-C4-C5 -62°; O3-C4-C5-N6 -54°; C4-C5-N6-N7 97°; hydrogen bond O1-H···O16 1.86 Å	0.00
2	H18-O1-C2-O3 -69°; O1-C2-O3-C4 -68°; C2-O3-C4-C5 -163°; O3-C4-C5-N6 60°; C4-C5-N6-N7 62°	16.29
3	H18-O1-C2-O3 162°; O1-C2-O3-C4 -66°; C2-O3-C4-C5 -173°; O3-C4-C5-N6 180°; C4-C5-N6-N7 77°	16.32
4	H18-O1-C2-O3 89°; O1-C2-O3-C4 -50°; C2-O3-C4-C5 -81°; O3-C4-C5-N6 72°; C4-C5-N6-N7 -143°; hydrogen bond O1-H···N10 2.17 Å	20.10
5	H18-O1-C2-O3 -67°; O1-C2-O3-C4 -66°; C2-O3-C4-C5 -177°; O3-C4-C5-N6 180°; C4-C5-N6-N7 82°	22.14